Calculated reaction energies (isolated molecules, 298.15 K, ±3 kJ/mol):

reaction,heat of reaction (kJ/mol),ΔG (kJ/mol),log10 K
COCC(=O)C(=O)C(C)=O + NO = COCC(=NO)C(=O)C(C)=O + O,-60,-53,9.2
COCC(=O)C(=O)C(C)=O + C#N = COCC(=O)C(=O)C(C)(O)C#N,-54,-3,0.5
COCC(=O)C(=O)C(C)=O + [H][H] = COCC(=O)C(O)C(C)=O,-111,-72,12.6
COCC(=O)C(=O)C(C)=O + ClCl = COC(Cl)C(=O)C(=O)C(C)=O + Cl,-124,-121,21.1